## Computed reaction energies (isolated molecules, 298.15 K, from a machine-learned potential, ±0.5 kcal/mol)

reaction,type,ΔH (kcal/mol)
COC(=O)C=CCl + O (water) = COC(=O)C(O)CCl,addition of water to the C=C bond,-10.5
N#CC(Cl)CO = N#CC=CO + Cl (hydrogen chloride),loss of hydrogen chloride,1.8
C#CC1CCCC(C2CC2)O1 + [H][H] (hydrogen) = C=CC1CCCC(C2CC2)O1,hydrogenation of the C#C bond to C=C,-42.6